**Bond lengths and angles (computed, gas phase, atoms numbered as in the SMILES, hydrogens last)**

CC[C@@]1(C)S[C@H](CCl)[C@@H]1S

bond,length (Å)
C1-C2,1.522
C2-C3,1.521
C3-C4,1.518
C3-S5,1.858
S5-C6,1.833
C6-C7,1.510
C7-Cl8,1.782
C6-C9,1.543
C9-S10,1.807
C9-C3,1.548
C1-H11,1.088
C1-H12,1.088
C1-H13,1.091
C2-H14,1.091
C2-H15,1.095
C4-H16,1.092
C4-H17,1.088
C4-H18,1.088
C6-H19,1.088
C7-H20,1.086
C7-H21,1.087
C9-H22,1.090
S10-H23,1.338

angle,value (degrees)
C1-C2-C3,114.1
C2-C3-C4,112.0
C2-C3-S5,113.8
C2-C3-C9,113.0
C4-C3-S5,111.5
C4-C3-C9,115.5
S5-C3-C9,89.2
C3-S5-C6,78.5
S5-C6-C7,114.2
S5-C6-C9,90.2
C7-C6-C9,116.9
C6-C7-Cl8,109.9
C6-C9-S10,120.1
C6-C9-C3,98.2

CC[C@@]1(/C=C/[C@@H]2CC[C@@H]3CCSC[C@H]32)NCCC[C@@H]2CCC[C@H]21

bond,length (Å)
C1-C2,1.525
C2-C3,1.534
C3-C4,1.515
C4=C5,1.334
C5-C6,1.499
C6-C7,1.555
C7-C8,1.546
C8-C9,1.527
C9-C10,1.517
C10-C11,1.525
C11-S12,1.810
S12-C13,1.811
C13-C14,1.516
C3-N15,1.477
N15-C16,1.464
C16-C17,1.526
C17-C18,1.525
C18-C19,1.526
C19-C20,1.548
C20-C21,1.531
C21-C22,1.525
C22-C23,1.531
C23-C3,1.541
C14-C6,1.527
C23-C19,1.549
C14-C9,1.527
C1-H24,1.090
C1-H25,1.089
C1-H26,1.089
C2-H27,1.092
C2-H28,1.090
C4-H29,1.087
C5-H30,1.086
C6-H31,1.097
C7-H32,1.089
C7-H33,1.090
C8-H34,1.092
C8-H35,1.089
C9-H36,1.099
C10-H37,1.093
C10-H38,1.094
C11-H39,1.092
C11-H40,1.089
C13-H41,1.090
C13-H42,1.093
C14-H43,1.097
N15-H44,1.010
C16-H45,1.098
C16-H46,1.091
C17-H47,1.092
C17-H48,1.093
C18-H49,1.093
C18-H50,1.096
C19-H51,1.092
C20-H52,1.090
C20-H53,1.091
C21-H54,1.089
C21-H55,1.093
C22-H56,1.090
C22-H57,1.092
C23-H58,1.096

angle,value (degrees)
C1-C2-C3,114.6
C2-C3-C4,112.8
C2-C3-N15,107.0
C2-C3-C23,111.3
C4-C3-N15,110.1
C4-C3-C23,107.0
N15-C3-C23,108.5
C3-C4-C5,127.8
C4-C5-C6,125.9
C5-C6-C7,112.4
C5-C6-C14,117.2
C7-C6-C14,103.6
C6-C7-C8,106.0
C7-C8-C9,104.9